Vibrations, calculated (isolated molecules, harmonic)

**COc1ccc(CC(=O)Cc2ccncc2)cc1, C15H15NO2**

Vibrational wavenumbers, cm⁻¹: 27, 39, 60, 70, 78, 103, 111, 172, 229, 232, 269, 298, 316, 351, 385, 388, 422, 436, 483, 501, 516, 546, 563, 640, 660, 677, 726, 747, 772, 802, 823, 829, 838, 850, 873, 888, 931, 955, 972, 977, 983, 1004, 1009, 1031, 1077, 1092, 1095, 1114, 1133, 1184, 1187, 1198, 1214, 1223, 1228, 1244, 1256, 1266, 1293, 1304, 1319, 1335, 1349, 1374, 1446, 1456, 1468, 1476, 1481, 1508, 1520, 1530, 1556, 1608, 1628, 1644, 1663, 1763, 3022, 3045, 3058, 3094, 3114, 3118, 3160, 3166, 3170, 3172, 3172, 3196, 3198, 3202, 3224
Zero-point energy: 705.3 kJ/mol
Entropy at 298.15 K (vibrations below 60 cm^-1 counted as 60): 529.4 J/(mol K)
Rotational constants (GHz): 0.626, 0.399, 0.295

**C=C/C=C(\C(C)=O)C(=O)C(=O)OC, C9H10O4**

Vibrational wavenumbers, cm⁻¹: 26, 31, 52, 96, 108, 122, 149, 153, 164, 207, 232, 256, 271, 336, 356, 372, 436, 454, 535, 589, 684, 711, 732, 781, 829, 892, 944, 965, 971, 1011, 1022, 1030, 1054, 1169, 1184, 1199, 1221, 1258, 1322, 1351, 1390, 1408, 1458, 1471, 1480, 1481, 1498, 1506, 1617, 1668, 1722, 1749, 1785, 3056, 3070, 3136, 3149, 3154, 3162, 3163, 3191, 3221, 3250
Zero-point energy: 460.9 kJ/mol
Entropy at 298.15 K (vibrations below 60 cm^-1 counted as 60): 502.4 J/(mol K)
Rotational constants (GHz): 1.038, 0.558, 0.398

**CS(=O)(=O)CC(=O)C=[N+]=[N-], C4H6N2O3S**

Vibrational wavenumbers, cm⁻¹: 32, 59, 82, 148, 172, 188, 247, 270, 346, 386, 450, 452, 481, 499, 557, 613, 705, 744, 816, 897, 958, 981, 990, 1082, 1150, 1188, 1216, 1258, 1359, 1381, 1414, 1446, 1458, 1464, 1693, 2177, 3065, 3081, 3155, 3172, 3183, 3274
Zero-point energy: 288.8 kJ/mol
Entropy at 298.15 K (vibrations below 60 cm^-1 counted as 60): 428.2 J/(mol K)
Rotational constants (GHz): 2.745, 0.647, 0.616